# Deprotonation enthalpies, computed (gas phase, 298.15 K, ±0.02 eV)

## CC(=O)Cc1cccc(C(N)=O)c1

ion formed: atom | deprotonation enthalpy (eV)
- CC(=O)[CH-]c1cccc(C(N)=O)c1: C | 14.833
- CC(=O)Cc1cccc(C([NH-])=O)c1: N | 15.161
- [CH2-]C(=O)Cc1cccc(C(N)=O)c1: C | 15.416

## CC(=O)Cc1cccc(OC(F)(F)F)c1

- CC(=O)[CH-]c1cccc(OC(F)(F)F)c1: C | 14.836
- [CH2-]C(=O)Cc1cccc(OC(F)(F)F)c1: C | 15.558

## CC(=O)Cc1cccc(S)c1

- CC(=O)Cc1cccc([S-])c1: S | 14.498
- CC(=O)[CH-]c1cccc(S)c1: C | 14.986
- [CH2-]C(=O)Cc1cccc(S)c1: C | 15.615

## CC(=O)Nc1cccc(-c2ccccc2)c1

- CC(=O)[N-]c1cccc(-c2ccccc2)c1: N | 15.009
- [CH2-]C(=O)Nc1cccc(-c2ccccc2)c1: C | 15.857

## CC(=O)Nc1cccc(C)c1

- CC(=O)[N-]c1cccc(C)c1: N | 15.146
- [CH2-]C(=O)Nc1cccc(C)c1: C | 15.946

## CC(=O)Nc1cccc(C=O)c1

- CC(=O)[N-]c1cccc(C=O)c1: N | 14.798
- [CH2-]C(=O)Nc1cccc(C=O)c1: C | 15.660